Conformers, calculated (gas phase, atoms numbered as in the SMILES, hydrogens last, ±0.004 eV)

**O=C(CC1CCC1)[C@@H](O)[SiH3]**

conformer: shape | relative energy (eV)
1: O1-C2-C3-C4 22°; C2-C3-C4-C5 71°; O1-C2-C8-O9 -2°; C2-C8-O9-H21 -1°; hydrogen bond O9-H···O1 1.98 Å | 0.000
2: O1-C2-C3-C4 35°; C2-C3-C4-C5 176°; O1-C2-C8-O9 -3°; C2-C8-O9-H21 0°; hydrogen bond O9-H···O1 1.98 Å | 0.000
3: O1-C2-C3-C4 -18°; C2-C3-C4-C5 -174°; O1-C2-C8-O9 -9°; C2-C8-O9-H21 6°; hydrogen bond O9-H···O1 1.98 Å | 0.000
4: O1-C2-C3-C4 -17°; C2-C3-C4-C5 176°; O1-C2-C8-O9 -10°; C2-C8-O9-H21 6°; hydrogen bond O9-H···O1 1.99 Å | 0.020
5: O1-C2-C3-C4 74°; C2-C3-C4-C5 44°; O1-C2-C8-O9 -10°; C2-C8-O9-H21 7°; hydrogen bond O9-H···O1 1.99 Å | 0.032

**O=C(CC1CCC1)[C@@H](O)c1ccccc1**

1: O1-C2-C3-C4 -10°; C2-C3-C4-C5 -173°; O1-C2-C8-O9 -5°; C2-C8-O9-H26 1°; C2-C8-C10-C11 -73°; hydrogen bond O9-H···O1 1.96 Å | 0.000
2: O1-C2-C3-C4 15°; C2-C3-C4-C5 70°; O1-C2-C8-O9 2°; C2-C8-O9-H26 -5°; C2-C8-C10-C11 99°; hydrogen bond O9-H···O1 1.96 Å | 0.001
3: O1-C2-C3-C4 0°; C2-C3-C4-C5 -70°; O1-C2-C8-O9 0°; C2-C8-O9-H26 -3°; C2-C8-C10-C11 -77°; hydrogen bond O9-H···O1 1.95 Å | 0.002
4: O1-C2-C3-C4 7°; C2-C3-C4-C5 -69°; O1-C2-C8-O9 4°; C2-C8-O9-H26 -6°; C2-C8-C10-C11 99°; hydrogen bond O9-H···O1 1.96 Å | 0.006
5: O1-C2-C3-C4 85°; C2-C3-C4-C5 74°; O1-C2-C8-O9 -4°; C2-C8-O9-H26 1°; C2-C8-C10-C11 105°; hydrogen bond O9-H···O1 1.95 Å | 0.019

**O=C(C[C@@H]1CO1)[C@@H](O)C1CC1**

1: O1-C2-C3-C4 103°; C2-C3-C4-C5 146°; O1-C2-C7-O8 -4°; C2-C7-O8-H18 3°; C2-C7-C9-C10 161°; hydrogen bond O8-H···O1 1.99 Å | 0.000
2: O1-C2-C3-C4 124°; C2-C3-C4-C5 148°; O1-C2-C7-O8 -2°; C2-C7-O8-H18 1°; C2-C7-C9-C10 -76°; hydrogen bond O8-H···O1 1.96 Å | 0.005
3: O1-C2-C3-C4 -87°; C2-C3-C4-C5 32°; O1-C2-C7-O8 154°; C2-C7-O8-H18 -52°; C2-C7-C9-C10 -88°; hydrogen bond O8-H···O6 1.98 Å | 0.014
4: O1-C2-C3-C4 12°; C2-C3-C4-C5 -94°; O1-C2-C7-O8 1°; C2-C7-O8-H18 -2°; C2-C7-C9-C10 -77°; hydrogen bond O8-H···O1 1.97 Å | 0.015
5: O1-C2-C3-C4 36°; C2-C3-C4-C5 152°; O1-C2-C7-O8 0°; C2-C7-O8-H18 -2°; C2-C7-C9-C10 -78°; hydrogen bond O8-H···O1 1.98 Å | 0.018

**O=C(C[C@@H]1CO1)[C@H](O)C1CC1**

1: O1-C2-C3-C4 67°; C2-C3-C4-C5 157°; O1-C2-C7-O8 8°; C2-C7-O8-H18 -7°; C2-C7-C9-C10 80°; hydrogen bond O8-H···O1 2.00 Å | 0.000
2: O1-C2-C3-C4 -7°; C2-C3-C4-C5 -94°; O1-C2-C7-O8 1°; C2-C7-O8-H18 1°; C2-C7-C9-C10 146°; hydrogen bond O8-H···O1 1.96 Å | 0.008
3: O1-C2-C3-C4 -86°; C2-C3-C4-C5 31°; O1-C2-C7-O8 -1°; C2-C7-O8-H18 4°; C2-C7-C9-C10 -163°; hydrogen bond O8-H···O1 1.99 Å | 0.022
4: O1-C2-C3-C4 -3°; C2-C3-C4-C5 -95°; O1-C2-C7-O8 2°; C2-C7-O8-H18 0°; C2-C7-C9-C10 -92°; hydrogen bond O8-H···O1 1.99 Å | 0.023
5: O1-C2-C3-C4 -93°; C2-C3-C4-C5 28°; O1-C2-C7-O8 -3°; C2-C7-O8-H18 4°; C2-C7-C9-C10 -161°; hydrogen bond O8-H···O1 1.98 Å | 0.023

**O=C(C[C@@H]1CO1)[C@@H](O)C1CCC1**

1: O1-C2-C3-C4 122°; C2-C3-C4-C5 148°; O1-C2-C7-O8 -3°; C2-C7-O8-H19 1°; C2-C7-C9-C10 -166°; hydrogen bond O8-H···O1 1.97 Å | 0.000
2: O1-C2-C3-C4 6°; C2-C3-C4-C5 -96°; O1-C2-C7-O8 -2°; C2-C7-O8-H19 -1°; C2-C7-C9-C10 -63°; hydrogen bond O8-H···O1 1.98 Å | 0.008
3: O1-C2-C3-C4 34°; C2-C3-C4-C5 151°; O1-C2-C7-O8 -2°; C2-C7-O8-H19 -2°; C2-C7-C9-C10 -168°; hydrogen bond O8-H···O1 1.99 Å | 0.009
4: O1-C2-C3-C4 -63°; C2-C3-C4-C5 26°; O1-C2-C7-O8 -11°; C2-C7-O8-H19 9°; C2-C7-C9-C10 -174°; hydrogen bond O8-H···O1 2.01 Å | 0.012
5: O1-C2-C3-C4 94°; C2-C3-C4-C5 141°; O1-C2-C7-O8 -176°; C2-C7-O8-H19 56°; C2-C7-C9-C10 -178°; hydrogen bond O8-H···O6 1.94 Å | 0.035

**O=C(C[C@@H]1CO1)[C@H](O)C1CCC1**

1: O1-C2-C3-C4 64°; C2-C3-C4-C5 154°; O1-C2-C7-O8 11°; C2-C7-O8-H19 -8°; C2-C7-C9-C10 66°; hydrogen bond O8-H···O1 2.01 Å | 0.000
2: O1-C2-C3-C4 -88°; C2-C3-C4-C5 30°; O1-C2-C7-O8 157°; C2-C7-O8-H19 -54°; C2-C7-C9-C10 72°; hydrogen bond O8-H···O6 1.96 Å | 0.048
3: O1-C2-C3-C4 51°; C2-C3-C4-C5 148°; O1-C2-C7-O8 9°; C2-C7-O8-H19 -7°; C2-C7-C9-C10 176°; hydrogen bond O8-H···O1 2.00 Å | 0.049
4: O1-C2-C3-C4 -142°; C2-C3-C4-C5 131°; O1-C2-C7-O8 6°; C2-C7-O8-H19 -2°; C2-C7-C9-C10 168°; hydrogen bond O8-H···O1 1.98 Å | 0.063
5: O1-C2-C3-C4 85°; C2-C3-C4-C5 134°; O1-C2-C7-O8 -163°; C2-C7-O8-H19 51°; C2-C7-C9-C10 -67°; hydrogen bond O8-H···O6 1.95 Å | 0.069